# Proton affinities of O=C(O)CNC(=O)NCF, calculated (gas phase, 298.15 K, ±2 kJ/mol)

ion formed,atom,proton affinity (kJ/mol)
O=C(O)CNC(=[OH+])NCF,O,888.8